Relaxed molecules, calculated positions (Å). Atoms in the order of the SMILES, hydrogens last

{"atoms": ["C", "C", "O", "O", "C", "C", "S", "C", "C", "O", "H", "H", "H", "H", "H", "H", "H", "H"],
 "positions": [[0.482, -2.854, -1.519], [0.436, -1.431, -1.061], [0.066, -0.488, -1.711], [0.863, -1.32, 0.217], [0.754, -0.013, 0.75], [-0.664, 0.373, 1.09], [-1.885, -0.676, 1.247], [-0.886, 1.825, 1.276], [-0.532, 2.741, 0.182], [0.281, 2.652, 1.349], [1.434, -3.305, -1.256], [-0.304, -3.405, -1.005], [0.318, -2.894, -2.59], [1.186, 0.715, 0.066], [1.34, -0.008, 1.668], [-1.695, 2.098, 1.941], [-0.099, 2.329, -0.721], [-1.095, 3.659, 0.081]]}

Bonds of each atom but hydrogen, with their lengths:
C1: C2 1.496, H11 1.086, H12 1.089, H13 1.084
C2: C1 1.496, O3 1.204, O4 1.352
O3: C2 1.204
O4: C2 1.352, C5 1.416
C5: O4 1.416, C6 1.508, H14 1.088, H15 1.089
C6: C5 1.508, S7 1.617, C8 1.481
S7: C6 1.617
C8: C6 1.481, C9 1.470, O10 1.432, H16 1.082
C9: C8 1.470, O10 1.425, H17 1.083, H18 1.082
O10: C8 1.432, C9 1.425

Double bonds: C2=O3, C6=S7

SMILES: CC(=O)OCC(=S)[C@@H]1CO1

---

{"atoms": ["N", "C", "C", "C", "C", "C", "C", "C", "C", "O", "O", "C", "C", "H", "H", "H", "H", "H", "H", "H", "H", "H", "H", "H", "H", "H", "H", "H"],
 "positions": [[3.208, 3.65, 1.617], [3.03, 2.807, 0.845], [2.768, 1.723, -0.102], [1.578, 0.86, 0.328], [0.286, 1.669, 0.372], [-0.902, 0.799, 0.76], [-1.056, -0.392, -0.182], [-2.242, -1.249, 0.227], [-2.622, -2.276, -0.805], [-2.266, -2.289, -1.954], [-3.46, -3.204, -0.297], [0.238, -1.202, -0.217], [1.427, -0.333, -0.611], [2.576, 2.161, -1.082], [3.67, 1.117, -0.185], [1.783, 0.482, 1.336], [0.389, 2.504, 1.067], [0.11, 2.099, -0.621], [-0.763, 0.431, 1.782], [-1.818, 1.394, 0.761], [-1.246, -0.015, -1.192], [-3.13, -0.629, 0.385], [-2.058, -1.76, 1.174], [-3.68, -3.797, -1.028], [0.416, -1.622, 0.779], [0.138, -2.036, -0.911], [2.344, -0.925, -0.612], [1.284, 0.035, -1.632]]}

Bonds of each atom but hydrogen, with their lengths:
N1: C2 1.157
C2: N1 1.157, C3 1.463
C3: C2 1.463, C4 1.532, H14 1.090, H15 1.090
C4: C3 1.532, C5 1.525, C13 1.526, H16 1.096
C5: C4 1.525, C6 1.523, H17 1.091, H18 1.096
C6: C5 1.523, C7 1.526, H19 1.095, H20 1.092
C7: C6 1.526, C8 1.519, C12 1.527, H21 1.095
C8: C7 1.519, C9 1.505, H22 1.094, H23 1.092
C9: C8 1.505, O10 1.203, O11 1.350
O10: C9 1.203
O11: C9 1.350, H24 0.967
C12: C7 1.527, C13 1.525, H25 1.095, H26 1.090
C13: C4 1.526, C12 1.525, H27 1.091, H28 1.095

Double bond: C9=O10
Triple bond: N1#C2

C7 [C@H]: H21, C8, C12 anticlockwise seen from C6

SMILES: N#CC[C@H]1CC[C@H](CC(=O)O)CC1